**Conformers (calculated, gas phase, atoms numbered as in the SMILES, hydrogens last, machine-learned potential, ±0.004 eV)**

CC(=O)NCN(C)/C=C/CN

conformer: shape | relative energy (eV)
- 1: C1-C2-N4-C5 175°; C2-N4-C5-N6 -96°; N4-C5-N6-C7 66°; C5-N6-C8-C9 146°; C8-C9-C10-N11 118° | 0.000
- 2: C1-C2-N4-C5 -173°; C2-N4-C5-N6 96°; N4-C5-N6-C7 -66°; C5-N6-C8-C9 -144°; C8-C9-C10-N11 118° | 0.001
- 3: C1-C2-N4-C5 173°; C2-N4-C5-N6 -96°; N4-C5-N6-C7 65°; C5-N6-C8-C9 145°; C8-C9-C10-N11 123° | 0.002
- 4: C1-C2-N4-C5 175°; C2-N4-C5-N6 -97°; N4-C5-N6-C7 71°; C5-N6-C8-C9 -9°; C8-C9-C10-N11 110° | 0.039
- 5: C1-C2-N4-C5 175°; C2-N4-C5-N6 -99°; N4-C5-N6-C7 71°; C5-N6-C8-C9 -13°; C8-C9-C10-N11 -118° | 0.082

CC(=O)NCN(C)/C=C\CN

- 1: C1-C2-N4-C5 -175°; C2-N4-C5-N6 97°; N4-C5-N6-C7 -69°; C5-N6-C8-C9 -150°; C8-C9-C10-N11 -98° | 0.000
- 2: C1-C2-N4-C5 174°; C2-N4-C5-N6 -96°; N4-C5-N6-C7 68°; C5-N6-C8-C9 148°; C8-C9-C10-N11 98° | 0.000
- 3: C1-C2-N4-C5 -178°; C2-N4-C5-N6 97°; N4-C5-N6-C7 -70°; C5-N6-C8-C9 -149°; C8-C9-C10-N11 -103° | 0.003
- 4: C1-C2-N4-C5 -174°; C2-N4-C5-N6 95°; N4-C5-N6-C7 -70°; C5-N6-C8-C9 -149°; C8-C9-C10-N11 121° | 0.017

CC(=O)NCN(C)/C=C/N

- 1: C1-C2-N4-C5 173°; C2-N4-C5-N6 -97°; N4-C5-N6-C7 65°; C5-N6-C8-C9 133°; C8-C9-N10-H22 -14° | 0.000
- 2: C1-C2-N4-C5 176°; C2-N4-C5-N6 -98°; N4-C5-N6-C7 65°; C5-N6-C8-C9 139°; C8-C9-N10-H22 138° | 0.003
- 3: C1-C2-N4-C5 176°; C2-N4-C5-N6 -100°; N4-C5-N6-C7 66°; C5-N6-C8-C9 -9°; C8-C9-N10-H22 134° | 0.061
- 4: C1-C2-N4-C5 -174°; C2-N4-C5-N6 98°; N4-C5-N6-C7 -66°; C5-N6-C8-C9 10°; C8-C9-N10-H22 133° | 0.064
- 5: C1-C2-N4-C5 176°; C2-N4-C5-N6 -107°; N4-C5-N6-C7 71°; C5-N6-C8-C9 -139°; C8-C9-N10-H22 -138° | 0.069

CC(=O)NCN(C)/C=C\N

- 1: C1-C2-N4-C5 176°; C2-N4-C5-N6 -75°; N4-C5-N6-C7 -71°; C5-N6-C8-C9 -70°; C8-C9-N10-H22 -154°; hydrogen bond N10-H···O3 2.06 Å | 0.000
- 2: C1-C2-N4-C5 -177°; C2-N4-C5-N6 97°; N4-C5-N6-C7 -64°; C5-N6-C8-C9 79°; C8-C9-N10-H22 24° | 0.007
- 3: C1-C2-N4-C5 168°; C2-N4-C5-N6 -79°; N4-C5-N6-C7 174°; C5-N6-C8-C9 102°; C8-C9-N10-H22 17° | 0.014
- 4: C1-C2-N4-C5 172°; C2-N4-C5-N6 -102°; N4-C5-N6-C7 -171°; C5-N6-C8-C9 -154°; C8-C9-N10-H22 151° | 0.070

CC(=O)NCN(C)/C=C\N(C)C

- 1: C1-C2-N4-C5 176°; C2-N4-C5-N6 -92°; N4-C5-N6-C7 78°; C5-N6-C8-C9 -6°; C8-C9-N10-C11 -100° | 0.000
- 2: C1-C2-N4-C5 -179°; C2-N4-C5-N6 97°; N4-C5-N6-C7 -72°; C5-N6-C8-C9 46°; C8-C9-N10-C11 62° | 0.064
- 3: C1-C2-N4-C5 -173°; C2-N4-C5-N6 104°; N4-C5-N6-C7 165°; C5-N6-C8-C9 173°; C8-C9-N10-C11 179° | 0.148
- 4: C1-C2-N4-C5 -177°; C2-N4-C5-N6 -172°; N4-C5-N6-C7 169°; C5-N6-C8-C9 87°; C8-C9-N10-C11 -180° | 0.160

CC(=O)NCN(C)/C=C\S

- 1: C1-C2-N4-C5 -179°; C2-N4-C5-N6 -94°; N4-C5-N6-C7 76°; C5-N6-C8-C9 -9°; C8-C9-S10-H22 139° | 0.000
- 2: C1-C2-N4-C5 177°; C2-N4-C5-N6 98°; N4-C5-N6-C7 -65°; C5-N6-C8-C9 74°; C8-C9-S10-H22 16° | 0.061
- 3: C1-C2-N4-C5 -173°; C2-N4-C5-N6 101°; N4-C5-N6-C7 171°; C5-N6-C8-C9 153°; C8-C9-S10-H22 -10° | 0.104
- 4: C1-C2-N4-C5 4°; C2-N4-C5-N6 103°; N4-C5-N6-C7 -74°; C5-N6-C8-C9 10°; C8-C9-S10-H22 -139° | 0.186